**Bond dissociation enthalpies (calculated, isolated molecules, 298.15 K, ±0.5 kcal/mol)**

CCCNC(=O)CNC(C)=O:

bond: radicals formed | bond dissociation enthalpy (kcal/mol)
- N-H: CCC[N]C(=O)CNC(C)=O + [H] | 109.3
- N-H: CCCNC(=O)C[N]C(C)=O + [H] | 108.6
- C-H: [CH2]CCNC(=O)CNC(C)=O + [H] | 101.2
- C-N: CCC[NH] + CC(=O)NC[C]=O | 100.3
- C-H: C[CH]CNC(=O)CNC(C)=O + [H] | 99.4
- C-H: [CH2]C(=O)NCC(=O)NCCC + [H] | 98.9
- C-N: [CH2]CC + CC(=O)NCC([NH])=O | 98.5
- C-N: CCCNC(=O)C[NH] + C[C]=O | 96.4
- C-N: [CH2]C(=O)NCCC + CC([NH])=O | 94.5
- C-H: CC[CH]NC(=O)CNC(C)=O + [H] | 93.1
- C-C: [CH3] + [CH2]CNC(=O)CNC(C)=O | 91.0
- C-C: CCCNC(=O)CN[C]=O + [CH3] | 90.0
- C-H: CCCNC(=O)[CH]NC(C)=O + [H] | 85.5
- C-C: CCCN[C]=O + [CH2]NC(C)=O | 83.6
- C-C: [CH2]C + [CH2]NC(=O)CNC(C)=O | 82.6

CCCNC(=O)COC(C)=O:

- N-H: CCC[N]C(=O)COC(C)=O + [H] | 107.9
- C-H: [CH2]CCNC(=O)COC(C)=O + [H] | 101.6
- C-H: C[CH]CNC(=O)COC(C)=O + [H] | 99.5
- C-H: [CH2]C(=O)OCC(=O)NCCC + [H] | 98.6
- C-N: CCC[NH] + CC(=O)OC[C]=O | 98.2
- C-O: CCCNC(=O)C[O] + C[C]=O | 97.8
- C-N: [CH2]CC + CC(=O)OCC([NH])=O | 97.6
- C-C: CCCNC(=O)CO[C]=O + [CH3] | 94.8
- C-H: CC[CH]NC(=O)COC(C)=O + [H] | 93.4
- C-H: CCCNC(=O)[CH]OC(C)=O + [H] | 93.1
- C-C: [CH3] + [CH2]CNC(=O)COC(C)=O | 90.4
- C-C: CCCN[C]=O + [CH2]OC(C)=O | 86.3
- C-O: [CH2]C(=O)NCCC + CC([O])=O | 84.5
- C-C: [CH2]C + [CH2]NC(=O)COC(C)=O | 82.8

CCCNC(=O)CS:

- N-H: CCC[N]C(=O)CS + [H] | 108.4
- C-H: [CH2]CCNC(=O)CS + [H] | 101.4
- C-H: C[CH]CNC(=O)CS + [H] | 100.2
- C-N: CCC[NH] + O=[C]CS | 98.1
- C-N: [CH2]CC + [NH]C(=O)CS | 98.0
- C-H: CC[CH]NC(=O)CS + [H] | 93.3
- C-H: CCCNC(=O)[CH]S + [H] | 90.8
- C-C: [CH3] + [CH2]CNC(=O)CS | 90.4
- S-H: CCCNC(=O)C[S] + [H] | 86.9
- C-C: [CH2]C + [CH2]NC(=O)CS | 82.7
- C-C: CCCN[C]=O + [CH2]S | 81.8
- C-S: [CH2]C(=O)NCCC + [SH] | 71.8

CCCNC(=O)CS(C)(=O)=O:

- N-H: CCC[N]C(=O)CS(C)(=O)=O + [H] | 110.7
- C-H: [CH2]S(=O)(=O)CC(=O)NCCC + [H] | 104.9
- C-N: CCC[NH] + CS(=O)(=O)C[C]=O | 102.5
- C-H: [CH2]CCNC(=O)CS(C)(=O)=O + [H] | 101.3
- C-H: CCCNC(=O)[CH]S(C)(=O)=O + [H] | 100.4
- C-H: C[CH]CNC(=O)CS(C)(=O)=O + [H] | 99.9
- C-N: [CH2]CC + CS(=O)(=O)CC([NH])=O | 99.9
- C-H: CC[CH]NC(=O)CS(C)(=O)=O + [H] | 93.5
- C-C: CCCN[C]=O + [CH2]S(C)(=O)=O | 92.0
- C-C: [CH3] + [CH2]CNC(=O)CS(C)(=O)=O | 91.3
- C-C: [CH2]C + [CH2]NC(=O)CS(C)(=O)=O | 83.4
- C-S: CCCNC(=O)C[S](=O)=O + [CH3] | 74.6
- C-S: [CH2]C(=O)NCCC + C[S](=O)=O | 70.1

CCCNC(=O)CS(C)=O:

- N-H: CCC[N]C(=O)CS(C)=O + [H] | 113.3
- C-N: CCC[NH] + CS(=O)C[C]=O | 102.3
- C-H: [CH2]S(=O)CC(=O)NCCC + [H] | 101.9
- C-H: [CH2]CCNC(=O)CS(C)=O + [H] | 101.6
- C-H: C[CH]CNC(=O)CS(C)=O + [H] | 99.4
- C-N: [CH2]CC + CS(=O)CC([NH])=O | 99.1
- C-H: CCCNC(=O)[CH]S(C)=O + [H] | 97.3
- C-H: CC[CH]NC(=O)CS(C)=O + [H] | 92.7
- C-C: [CH3] + [CH2]CNC(=O)CS(C)=O | 91.0
- C-C: CCCN[C]=O + [CH2]S(C)=O | 90.9
- C-C: [CH2]C + [CH2]NC(=O)CS(C)=O | 82.6
- C-S: CCCNC(=O)C[S]=O + [CH3] | 56.7
- C-S: [CH2]C(=O)NCCC + C[S]=O | 54.1

CCCNC(=O)CSC:

- N-H: CCC[N]C(=O)CSC + [H] | 108.9
- C-H: [CH2]CCNC(=O)CSC + [H] | 101.1
- C-H: C[CH]CNC(=O)CSC + [H] | 99.8
- C-N: CCC[NH] + CSC[C]=O | 98.7
- C-N: [CH2]CC + CSCC([NH])=O | 97.9
- C-H: [CH2]SCC(=O)NCCC + [H] | 94.6
- C-H: CC[CH]NC(=O)CSC + [H] | 93.4
- C-C: [CH3] + [CH2]CNC(=O)CSC | 90.6
- C-H: CCCNC(=O)[CH]SC + [H] | 89.7
- C-C: [CH2]C + [CH2]NC(=O)CSC | 82.8
- C-C: CCCN[C]=O + [CH2]SC | 81.6
- C-S: CCCNC(=O)C[S] + [CH3] | 74.6
- C-S: [CH2]C(=O)NCCC + C[S] | 71.2

CCNC(=O)CC:

- N-H: CC[N]C(=O)CC + [H] | 106.6
- C-H: [CH2]CNC(=O)CC + [H] | 102.2
- C-H: [CH2]CC(=O)NCC + [H] | 101.6
- C-N: CC[NH] + CC[C]=O | 95.9
- C-N: [CH2]C + CCC([NH])=O | 95.0
- C-H: C[CH]C(=O)NCC + [H] | 93.5
- C-H: C[CH]NC(=O)CC + [H] | 92.9
- C-C: CCN[C]=O + [CH2]C | 87.0
- C-C: [CH2]C(=O)NCC + [CH3] | 86.3
- C-C: [CH3] + [CH2]NC(=O)CC | 83.6

CCNC(=O)CC(=O)OC:

- N-H: CC[N]C(=O)CC(=O)OC + [H] | 109.9
- C-H: [CH2]CNC(=O)CC(=O)OC + [H] | 102.5
- C-O: CCNC(=O)C[C]=O + C[O] | 101.5
- C-N: CC[NH] + COC(=O)C[C]=O | 100.0
- C-H: [CH2]OC(=O)CC(=O)NCC + [H] | 99.9
- C-N: [CH2]C + COC(=O)CC([NH])=O | 98.4
- C-H: C[CH]NC(=O)CC(=O)OC + [H] | 92.7
- C-H: CCNC(=O)[CH]C(=O)OC + [H] | 92.7
- C-C: [CH2]C(=O)NCC + CO[C]=O | 91.0
- C-O: CCNC(=O)CC([O])=O + [CH3] | 89.8
- C-C: CCN[C]=O + [CH2]C(=O)OC | 84.7
- C-C: [CH3] + [CH2]NC(=O)CC(=O)OC | 83.4